**Calculated bond dissociation enthalpies (gas phase, 298.15 K, from a machine-learned potential, ±0.5 kcal/mol)**

CCNC(=O)OCOC:

bond,radicals formed,bond dissociation enthalpy (kcal/mol)
C-O,CCNC(=O)OC[O] + methyl radical ([CH3]),82.7
C-C,methyl radical ([CH3]) + [CH2]NC(=O)OCOC,84.2
C-O,[CH2]OC(=O)NCC + methoxy radical (C[O]),89.4
C-O,CCNC([O])=O + [CH2]OC,90.3
C-H,C[CH]NC(=O)OCOC + hydrogen atom ([H]),94.8
C-O,CCN[C]=O + COC[O],96.8
C-N,ethyl radical ([CH2]C) + COCOC([NH])=O,97.0
C-H,[CH2]OCOC(=O)NCC + hydrogen atom ([H]),97.3
C-H,CCNC(=O)O[CH]OC + hydrogen atom ([H]),98.9
C-N,CC[NH] + COCO[C]=O,101.3
C-H,[CH2]CNC(=O)OCOC + hydrogen atom ([H]),102.8
N-H,CC[N]C(=O)OCOC + hydrogen atom ([H]),108.6

CC(=O)NCC(=O)Nc1cccc(C(F)(F)F)c1:

bond,radicals formed,bond dissociation enthalpy (kcal/mol)
C-C,[CH2]NC(C)=O + O=[C]Nc1cccc(C(F)(F)F)c1,84.6
C-H,CC(=O)N[CH]C(=O)Nc1cccc(C(F)(F)F)c1 + hydrogen atom ([H]),85.8
C-N,CC(=O)NC[C]=O + [NH]c1cccc(C(F)(F)F)c1,88.8
C-C,methyl radical ([CH3]) + O=[C]NCC(=O)Nc1cccc(C(F)(F)F)c1,91.7
C-N,CC([NH])=O + [CH2]C(=O)Nc1cccc(C(F)(F)F)c1,94.8
C-N,acetyl radical (C[C]=O) + [NH]CC(=O)Nc1cccc(C(F)(F)F)c1,96.5
C-H,[CH2]C(=O)NCC(=O)Nc1cccc(C(F)(F)F)c1 + hydrogen atom ([H]),98.5
N-H,CC(=O)NCC(=O)[N]c1cccc(C(F)(F)F)c1 + hydrogen atom ([H]),100.1
N-H,CC(=O)[N]CC(=O)Nc1cccc(C(F)(F)F)c1 + hydrogen atom ([H]),108.9
C-C,CC(=O)NCC(=O)Nc1c[c]ccc1 + F[C](F)F,110.5
C-H,CC(=O)NCC(=O)Nc1c[c]cc(C(F)(F)F)c1 + hydrogen atom ([H]),113.0
C-N,CC(=O)NCC([NH])=O + FC(F)(F)c1c[c]ccc1,113.6
C-H,CC(=O)NCC(=O)Nc1[c]ccc(C(F)(F)F)c1 + hydrogen atom ([H]),113.6
C-H,CC(=O)NCC(=O)Nc1[c]c(C(F)(F)F)ccc1 + hydrogen atom ([H]),114.6
C-H,CC(=O)NCC(=O)Nc1cc[c]c(C(F)(F)F)c1 + hydrogen atom ([H]),114.7
C-F,CC(=O)NCC(=O)Nc1cccc([C](F)F)c1 + fluorine atom ([F]),119.4

Nc1ccc(CC(=O)S)cc1:

bond,radicals formed,bond dissociation enthalpy (kcal/mol)
C-C,[CH2]c1ccc(N)cc1 + O=[C]S,68.2
C-S,Nc1ccc(C[C]=O)cc1 + sulfanyl radical ([SH]),74.5
C-H,Nc1ccc([CH]C(=O)S)cc1 + hydrogen atom ([H]),80.8
S-H,Nc1ccc(CC(=O)[S])cc1 + hydrogen atom ([H]),86.5
N-H,[NH]c1ccc(CC(=O)S)cc1 + hydrogen atom ([H]),90.9
C-C,Nc1cc[c]cc1 + [CH2]C(=O)S,98.7
C-N,amino radical ([NH2]) + O=C(S)Cc1cc[c]cc1,104.5
C-H,Nc1c[c]c(CC(=O)S)cc1 + hydrogen atom ([H]),112.7
C-H,Nc1[c]cc(CC(=O)S)cc1 + hydrogen atom ([H]),113.3

C=CCCCC(Cl)B(O)O:

bond,radicals formed,bond dissociation enthalpy (kcal/mol)
C-C,allyl radical ([CH2]C=C) + [CH2]CC(Cl)B(O)O,74.7
C-Cl,C=CCCC[CH]B(O)O + chlorine atom ([Cl]),80.5
C-C,[CH2]CCC=C + OB(O)[CH]Cl,81.8
C-H,C=C[CH]CCC(Cl)B(O)O + hydrogen atom ([H]),84.9
C-H,C=CCCC[C](Cl)B(O)O + hydrogen atom ([H]),89.1
C-C,[CH2]CC=C + [CH2]C(Cl)B(O)O,89.7
C-H,C=CCC[CH]C(Cl)B(O)O + hydrogen atom ([H]),97.9
C-H,C=CC[CH]CC(Cl)B(O)O + hydrogen atom ([H]),99.5
C-C,vinyl radical ([CH]=C) + [CH2]CCC(Cl)B(O)O,100.0
C-B,C=CCCC[CH]Cl + O[B]O,100.9
C-H,C=[C]CCCC(Cl)B(O)O + hydrogen atom ([H]),107.8
C-H,[CH]=CCCCC(Cl)B(O)O + hydrogen atom ([H]),111.3
O-H,C=CCCCC(Cl)B([O])O + hydrogen atom ([H]),116.1
B-O,C=CCCCC(Cl)[B]O + hydroxyl radical ([OH]),149.5

COC(=O)c1cccc(C(=O)OC[N+](=O)[O-])c1:

bond,radicals formed,bond dissociation enthalpy (kcal/mol)
C-N,[CH2]OC(=O)c1cccc(C(=O)OC)c1 + O=[N+][O-],58.3
C-O,COC(=O)c1cccc(C([O])=O)c1 + [CH2][N+](=O)[O-],87.5
C-O,methyl radical ([CH3]) + [O]C(=O)c1cccc(C(=O)OC[N+](=O)[O-])c1,88.6
C-O,COC(=O)c1cccc([C]=O)c1 + [O]C[N+](=O)[O-],99.3
C-H,[CH2]OC(=O)c1cccc(C(=O)OC[N+](=O)[O-])c1 + hydrogen atom ([H]),99.5
C-H,COC(=O)c1cccc(C(=O)O[CH][N+](=O)[O-])c1 + hydrogen atom ([H]),100.0
C-O,methoxy radical (C[O]) + O=[C]c1cccc(C(=O)OC[N+](=O)[O-])c1,101.3
C-C,CO[C]=O + O=C(OC[N+](=O)[O-])c1c[c]ccc1,107.8
C-C,COC(=O)c1c[c]ccc1 + O=[C]OC[N+](=O)[O-],111.0
C-H,COC(=O)c1c[c]cc(C(=O)OC[N+](=O)[O-])c1 + hydrogen atom ([H]),113.6
C-H,COC(=O)c1[c]ccc(C(=O)OC[N+](=O)[O-])c1 + hydrogen atom ([H]),114.1
C-H,COC(=O)c1cc[c]c(C(=O)OC[N+](=O)[O-])c1 + hydrogen atom ([H]),114.5
C-H,COC(=O)c1[c]c(C(=O)OC[N+](=O)[O-])ccc1 + hydrogen atom ([H]),114.8

C#Cc1c[nH]c(C(C)(C)C)n1:

bond,radicals formed,bond dissociation enthalpy (kcal/mol)
C-C,C#Cc1c[nH]c([C](C)C)n1 + methyl radical ([CH3]),75.6
N-H,C#CC1=C[N]C(C(C)(C)C)=N1 + hydrogen atom ([H]),90.6
C-H,C#Cc1c[nH]c(C([CH2])(C)C)n1 + hydrogen atom ([H]),101.6
C-C,C#Cc1c[nH][c]n1 + tert-butyl radical (C[C](C)C),106.8
C-H,C#Cc1[c][nH]c(C(C)(C)C)n1 + hydrogen atom ([H]),120.7
C-H,[C]#Cc1c[nH]c(C(C)(C)C)n1 + hydrogen atom ([H]),127.2
C-C,[C]#C + CC(C)(C)c1n[c]c[nH]1,144.5